Conformers of CN(C)N1CCCCC1=O, computed (isolated molecules, atoms numbered as in the SMILES, hydrogens last, ±0.4 kJ/mol)

| conformer | shape | ΔE (kJ/mol) |
| --- | --- | --- |
| 1 | C1-N2-N4-C5 108° | 0.0 |
| 2 | C1-N2-N4-C5 -126° | 12.7 |
| 3 | C1-N2-N4-C5 -63° | 18.1 |
| 4 | C1-N2-N4-C5 -67° | 26.3 |